## Electron affinities of radicals, calculated (gas phase, 298.15 K, from a machine-learned potential, ±0.5 kcal/mol)

radical,anion,electron affinity (kcal/mol)
CC(=O)N1CC[N]CC1,CC(=O)N1CC[N-]CC1,28.2
[CH2]C(=O)N1CCNCC1,[CH2-]C(=O)N1CCNCC1,39.0